## Conformers of CC(=O)Cc1cccnc1CC(=O)O (computed, isolated molecules, atoms numbered as in the SMILES, hydrogens last, ±0.4 kJ/mol)

conformer	shape	ΔE (kJ/mol)
1	C1-C2-C4-C5 -176°; C2-C4-C5-C6 109°; N9-C10-C11-C12 46°; C10-C11-C12-O13 143°; C11-C12-O14-H25 9°; hydrogen bond O14-H···N9 1.78 Å	0.0
2	C1-C2-C4-C5 175°; C2-C4-C5-C6 111°; N9-C10-C11-C12 44°; C10-C11-C12-O13 144°; C11-C12-O14-H25 9°; hydrogen bond O14-H···N9 1.77 Å	0.0
3	C1-C2-C4-C5 61°; C2-C4-C5-C6 -111°; N9-C10-C11-C12 89°; C10-C11-C12-O13 8°; C11-C12-O14-H25 -177°	1.0
4	C1-C2-C4-C5 77°; C2-C4-C5-C6 -101°; N9-C10-C11-C12 -100°; C10-C11-C12-O13 -21°; C11-C12-O14-H25 178°	4.0
5	C1-C2-C4-C5 -79°; C2-C4-C5-C6 -43°; N9-C10-C11-C12 103°; C10-C11-C12-O13 15°; C11-C12-O14-H25 -179°	5.0